**Electron affinities of radicals, computed (isolated molecules, 298.15 K, machine-learned potential, ±0.02 eV)**

radical: anion, electron affinity (eV)
O=C(O)[CH]CCCCl: O=C(O)[CH-]CCCCl, 1.902
O=C(O)[CH]CCF: O=C(O)[CH-]CCF, 1.991
O=C([CH]CCF)OO: O=C([CH-]CCF)OO, 2.407
[O]OC(=O)CCCF: O=C(CCCF)O[O-], 2.550
[O]C(=O)CCCF: O=C([O-])CCCF, 3.579
[O]C(=O)CCCCCl: O=C([O-])CCCCCl, 3.620